Geometry and vibrations (computed, isolated molecules, Å, at the energy minimum)

**c1ccc(Cc2ccc(-c3cccs3)[nH]2)cc1, C15H13NS**

Frequencies (harmonic, cm-1): 11, 20, 29, 53, 97, 101, 190, 214, 302, 313, 322, 363, 410, 420, 484, 488, 514, 581, 584, 626, 637, 653, 676, 699, 703, 717, 762, 778, 786, 823, 831, 850, 861, 862, 908, 910, 924, 942, 989, 1006, 1008, 1019, 1048, 1050, 1058, 1076, 1098, 1102, 1172, 1186, 1198, 1218, 1228, 1255, 1274, 1307, 1322, 1343, 1365, 1376, 1442, 1460, 1475, 1484, 1494, 1525, 1532, 1579, 1633, 1644, 1653, 3031, 3088, 3168, 3173, 3186, 3196, 3202, 3207, 3223, 3242, 3256, 3256, 3654
Zero-point energy: 150.0 kcal/mol
Entropy at 298.15 K (vibrations below 60 cm^-1 counted as 60): 504.4 J/(mol K)
Rotational constants (GHz): 0.828, 0.224, 0.190

30
C15H13NS
C -0.267 -1.005 3.929
C 0.786 -1.680 3.327
C 0.656 -2.155 2.023
C -0.523 -1.959 1.309
C -0.653 -2.427 -0.120
C -0.703 -1.283 -1.082
C -1.469 -1.068 -2.204
C -1.076 0.177 -2.763
C -0.080 0.694 -1.961
C 0.656 1.939 -2.032
C 1.296 2.615 -1.023
C 1.916 3.814 -1.466
C 1.734 4.033 -2.801
S 0.827 2.774 -3.528
N 0.136 -0.210 -0.949
C -1.575 -1.274 1.922
C -1.451 -0.804 3.222
H -0.169 -0.636 4.940
H 1.708 -1.840 3.869
H 1.477 -2.688 1.559
H -1.563 -3.013 -0.245
H 0.185 -3.087 -0.357
H -2.229 -1.733 -2.578
H -1.490 0.662 -3.630
H 1.297 2.284 0.005
H 2.459 4.487 -0.822
H 2.080 4.862 -3.394
H 0.799 -0.094 -0.203
H -2.489 -1.104 1.368
H -2.275 -0.279 3.685

**c1ccc(Cc2ccc(-c3ccncc3)[nH]2)cc1, C16H14N2**

Frequencies (harmonic, cm-1): 14, 19, 24, 47, 89, 113, 199, 210, 292, 311, 328, 350, 382, 410, 445, 492, 504, 537, 587, 626, 635, 668, 676, 679, 710, 719, 746, 782, 789, 826, 835, 858, 862, 868, 929, 940, 956, 974, 990, 1002, 1005, 1008, 1012, 1019, 1050, 1061, 1090, 1091, 1100, 1114, 1172, 1189, 1199, 1230, 1237, 1246, 1251, 1279, 1320, 1335, 1343, 1355, 1364, 1425, 1459, 1476, 1485, 1493, 1510, 1533, 1551, 1596, 1625, 1633, 1653, 1654, 3036, 3089, 3167, 3170, 3172, 3174, 3187, 3188, 3197, 3204, 3209, 3244, 3259, 3656
Zero-point energy: 163.7 kcal/mol
Entropy at 298.15 K (vibrations below 60 cm^-1 counted as 60): 506.2 J/(mol K)
Rotational constants (GHz): 0.740, 0.239, 0.194

32
C16H14N2
C 0.470 -1.397 3.959
C -0.675 -0.626 3.803
C -0.633 0.537 3.037
C 0.549 0.940 2.419
C 0.577 2.164 1.540
C 0.560 1.812 0.084
C 1.069 2.466 -1.017
C 0.705 1.717 -2.163
C -0.012 0.616 -1.736
C -0.590 -0.489 -2.482
C -0.691 -0.442 -3.876
C -1.246 -1.514 -4.555
N -1.712 -2.621 -3.965
C -1.614 -2.661 -2.635
C -1.069 -1.644 -1.861
N -0.088 0.698 -0.367
C 1.693 0.156 2.579
C 1.656 -1.001 3.346
H 0.442 -2.297 4.556
H -1.598 -0.924 4.279
H -1.525 1.140 2.923
H 1.472 2.754 1.739
H -0.280 2.797 1.780
H 1.636 3.380 -0.994
H 0.960 1.942 -3.184
H -0.353 0.424 -4.425
H -1.329 -1.484 -5.634
H -1.987 -3.558 -2.157
H -1.012 -1.779 -0.789
H -0.539 0.033 0.236
H 2.613 0.455 2.094
H 2.551 -1.596 3.465

**c1ccc(Oc2ccc[nH]2)cc1, C10H9NO**

Frequencies (harmonic, cm-1): 35, 56, 83, 214, 298, 345, 417, 419, 455, 511, 568, 616, 630, 663, 702, 707, 750, 765, 807, 839, 842, 874, 891, 910, 981, 995, 999, 1017, 1040, 1045, 1100, 1104, 1139, 1170, 1186, 1233, 1281, 1291, 1325, 1355, 1439, 1479, 1492, 1515, 1528, 1624, 1642, 1654, 3185, 3192, 3202, 3208, 3214, 3255, 3271, 3282, 3685
Zero-point energy: 105.1 kcal/mol
Entropy at 298.15 K (vibrations below 60 cm^-1 counted as 60): 405.5 J/(mol K)
Rotational constants (GHz): 2.770, 0.545, 0.507

21
C10H9NO
C 2.895 1.650 0.253
C 2.134 2.459 -0.587
C 0.860 2.069 -0.974
C 0.349 0.860 -0.516
O -0.925 0.545 -0.949
C -1.483 -0.588 -0.442
C -1.555 -1.856 -0.949
C -2.279 -2.629 0.005
C -2.612 -1.804 1.049
N -2.120 -0.553 0.766
C 1.093 0.038 0.320
C 2.370 0.445 0.700
H 3.886 1.957 0.553
H 2.532 3.399 -0.943
H 0.253 2.681 -1.626
H -1.137 -2.181 -1.885
H -2.528 -3.672 -0.072
H -3.160 -1.994 1.953
H -2.214 0.269 1.333
H 0.688 -0.904 0.661
H 2.953 -0.192 1.349